**Reaction thermochemistry (computed, gas phase, 298.15 K, from a machine-learned potential, ±0.7 kcal/mol)**

reaction: ΔH (kcal/mol)
CCC1CCCO1 + methane (C) -> ethane (CC) + CC1CCCO1: 2.7
CCC1CCCO1 + chlorine (ClCl) -> CCC1(Cl)CCCO1 + hydrogen chloride (Cl): -36.9
CC(C)(C)c1cc2cccc(F)c2[nH]1 + chlorine (ClCl) -> CC(C)(C)c1cc2cc(Cl)cc(F)c2[nH]1 + hydrogen chloride (Cl): -28.9
CC(C)(C)c1cc2cccc(F)c2[nH]1 + nitric acid (O[N+](=O)[O-]) -> CC(C)(C)c1cc2ccc([N+](=O)[O-])c(F)c2[nH]1 + water (O): -25.5